# Reaction enthalpies from bond strengths, computed (isolated molecules, 298.15 K, bond dissociation enthalpies in kJ/mol, machine-learned potential, ±2 kJ/mol)

C=CC(F)CC(C=C)OC(F)(F)F + [H][H] -> C=CCOC(F)(F)F + C=CC(C)F
Broken: C-C in C=CC(F)CC(C=C)OC(F)(F)F 320.9, H-H in [H][H] 435.4
Formed: C-H in C=CCOC(F)(F)F 352.2, C-H in C=CC(C)F 431.5
ΔH = 756.3 - 783.7 = -27.4 kJ/mol